Computed enthalpies of isomers (isolated molecules, 298.15 K):

**C15H22FN3O3S (±1.4 kJ/mol)**

isomer	enthalpy above the lowest of these (kJ/mol)
C=C[C@H]1C[C@]2(S(=O)(=O)COc3cc(F)n[nH]3)CCC[C@@H]2CCN1	0
C=C[C@H]1C[C@@]2(S(=O)(=O)COc3cc(F)n[nH]3)CCC[C@H]2CCN1	11
C=C[C@H]1C[C@@]2(S(=O)(=O)COc3cc(F)n[nH]3)CCC[C@@H]2CCN1	13
C=C[C@H]1C[C@]2(S(=O)(=O)COc3cc(F)n[nH]3)CCC[C@H]2CCN1	20

**C8H14N2O2 (±2 kJ/mol)**

isomer	enthalpy above the lowest of these (kJ/mol)
NC(=O)[C@@H]1CC[C@@H](C(N)=O)CC1	0
C=CCCN(C=O)CNC(C)=O	144
NC(=O)[C@H]1CN(C2CC2)CCO1	234
C=C[C@H](O/C=C\N(C)C)C(N)=O	292

**C12H11BN2O3 (±3 kJ/mol)**

isomer	enthalpy above the lowest of these (kJ/mol)
O=C(Nc1cncc(B(O)O)c1)c1ccccc1	0
O=C(Cc1cccnc1B(O)O)c1ccccn1	32

**C13H21N4O2PS3 (±1.4 kJ/mol)**

isomer	enthalpy above the lowest of these (kJ/mol)
CP(C)N(CS[C@H]1C[C@@H]2CCSCO[C@H]2C1)C(=O)c1nnns1	0
CP(C)N(CS[C@H]1C[C@H]2CCSCO[C@@H]2C1)C(=O)c1nnns1	1
CP(C)N(CS[C@H]1C[C@@H]2CCSCO[C@@H]2C1)C(=O)c1nnns1	7
CP(C)N(CS[C@H]1C[C@H]2CCSCO[C@H]2C1)C(=O)c1nnns1	16